## Geometry and vibrations (calculated, isolated molecules, Å, at the energy minimum)

### c1coc([C@H]2C[N@]2[C@H]2CO2)c1, C8H9NO2

Harmonic vibrations (cm^-1): 44, 76, 112, 158, 197, 251, 379, 415, 496, 579, 611, 670, 698, 746, 772, 820, 831, 880, 892, 898, 918, 944, 998, 1023, 1040, 1065, 1100, 1110, 1116, 1144, 1156, 1170, 1179, 1191, 1234, 1256, 1274, 1321, 1394, 1426, 1455, 1505, 1534, 1553, 1652, 3114, 3127, 3161, 3167, 3212, 3232, 3261, 3277, 3294
Zero-point energy: 419 kJ/mol
Entropy at 298.15 K (vibrations below 60 cm^-1 counted as 60): 401.1 J/(mol K)
Rotational constants (GHz): 3.036, 0.606, 0.601

20
C8H9NO2
C 0.659 -3.072 -0.941
C 1.547 -2.980 0.076
O 1.550 -1.721 0.596
C 0.637 -1.003 -0.114
C 0.492 0.411 0.256
C 0.973 1.507 -0.634
N -0.447 1.168 -0.556
C -1.271 2.107 0.125
C -2.037 1.729 1.300
O -0.878 2.578 1.416
C 0.059 -1.777 -1.066
H 0.451 -3.951 -1.525
H 2.219 -3.679 0.538
H 0.522 0.635 1.316
H 1.290 2.418 -0.143
H 1.454 1.256 -1.567
H -1.636 2.885 -0.534
H -2.979 2.214 1.517
H -1.907 0.730 1.698
H -0.697 -1.454 -1.758

### c1coc([C@H]2C[N@@]2[C@H]2CO2)c1, C8H9NO2

Harmonic vibrations (cm^-1): 18, 78, 87, 175, 207, 285, 343, 438, 521, 598, 609, 627, 735, 739, 752, 813, 826, 876, 882, 896, 904, 938, 984, 1021, 1036, 1094, 1108, 1114, 1125, 1146, 1152, 1169, 1172, 1180, 1224, 1265, 1290, 1336, 1392, 1428, 1443, 1506, 1532, 1546, 1649, 3113, 3134, 3165, 3168, 3210, 3232, 3262, 3274, 3292
Zero-point energy: 419 kJ/mol
Entropy at 298.15 K (vibrations below 60 cm^-1 counted as 60): 400.1 J/(mol K)
Rotational constants (GHz): 2.234, 0.841, 0.751

20
C8H9NO2
C -2.649 -0.566 -1.036
C -2.091 -0.084 -2.172
O -1.008 0.685 -1.885
C -0.877 0.692 -0.524
C 0.257 1.466 -0.007
C 0.729 1.262 1.384
N 1.558 0.822 0.268
C 1.651 -0.582 0.049
C 2.321 -1.429 1.023
O 0.893 -1.492 0.852
C -1.857 -0.058 0.041
H -3.514 -1.201 -0.971
H -2.333 -0.183 -3.213
H 0.373 2.446 -0.451
H 1.113 2.103 1.941
H 0.239 0.485 1.954
H 1.679 -0.839 -1.002
H 2.860 -2.311 0.704
H 2.644 -0.977 1.953
H -1.988 -0.239 1.093

### c1coc([C@H]2C[N@@]2[C@@H]2CO2)c1, C8H9NO2

Harmonic vibrations (cm^-1): 39, 48, 108, 168, 221, 284, 337, 422, 481, 564, 608, 644, 730, 748, 759, 825, 857, 869, 882, 899, 918, 947, 966, 1021, 1038, 1070, 1102, 1105, 1124, 1126, 1158, 1174, 1184, 1190, 1239, 1282, 1304, 1334, 1386, 1424, 1434, 1510, 1524, 1551, 1645, 3110, 3119, 3124, 3180, 3220, 3222, 3260, 3270, 3293
Zero-point energy: 419 kJ/mol
Entropy at 298.15 K (vibrations below 60 cm^-1 counted as 60): 401.8 J/(mol K)
Rotational constants (GHz): 2.108, 0.807, 0.710

20
C8H9NO2
C 2.506 1.439 1.007
C 1.372 2.177 0.963
O 0.275 1.371 0.950
C 0.730 0.083 0.980
C -0.250 -1.011 0.962
C -1.705 -0.735 0.952
N -1.073 -1.312 -0.234
C -0.933 -0.411 -1.334
C -1.481 -0.825 -2.619
O -0.070 -0.863 -2.355
C 2.087 0.071 1.016
H 3.512 1.818 1.027
H 1.177 3.232 0.940
H 0.104 -1.911 1.444
H -2.381 -1.391 1.479
H -1.998 0.306 0.905
H -0.836 0.648 -1.103
H -1.790 -0.081 -3.342
H -1.952 -1.797 -2.676
H 2.707 -0.807 1.037

### c1coc(N2C[C@H]2[C@@H]2CO2)c1, C8H9NO2

Harmonic vibrations (cm^-1): 51, 71, 102, 154, 193, 274, 356, 453, 490, 584, 607, 659, 708, 733, 762, 788, 865, 868, 883, 895, 906, 954, 987, 1009, 1034, 1087, 1095, 1106, 1116, 1142, 1158, 1170, 1176, 1187, 1231, 1262, 1288, 1312, 1412, 1422, 1460, 1504, 1524, 1563, 1645, 3121, 3132, 3134, 3152, 3224, 3238, 3261, 3273, 3298
Zero-point energy: 419 kJ/mol
Entropy at 298.15 K (vibrations below 60 cm^-1 counted as 60): 401.9 J/(mol K)
Rotational constants (GHz): 3.121, 0.664, 0.585

20
C8H9NO2
C -3.132 0.285 -1.108
C -2.724 -0.998 -0.990
O -1.494 -1.056 -0.394
C -1.129 0.225 -0.138
N 0.074 0.367 0.544
C 0.859 1.557 0.230
C 1.293 0.224 -0.256
C 2.422 -0.505 0.390
C 2.183 -1.509 1.424
O 2.656 -0.198 1.758
C -2.084 1.096 -0.553
H -4.059 0.620 -1.537
H -3.154 -1.942 -1.265
H 1.365 1.984 1.083
H 0.450 2.245 -0.497
H 1.149 0.020 -1.310
H 3.321 -0.579 -0.212
H 1.159 -1.700 1.717
H 2.902 -2.303 1.575
H -2.056 2.167 -0.460

### BrN1C=CCC1, C4H6BrN

Harmonic vibrations (cm^-1): 131, 251, 272, 372, 498, 702, 738, 824, 866, 922, 944, 965, 1017, 1077, 1116, 1161, 1211, 1253, 1314, 1334, 1392, 1497, 1514, 1641, 3035, 3040, 3104, 3132, 3232, 3254
Zero-point energy: 250 kJ/mol
Entropy at 298.15 K (vibrations below 60 cm^-1 counted as 60): 327.5 J/(mol K)
Rotational constants (GHz): 7.384, 1.345, 1.183

12
C4H6BrN
Br 1.234 1.631 2.069
N -0.011 0.972 0.793
C 0.458 1.128 -0.534
C 0.146 0.081 -1.300
C -0.580 -0.945 -0.467
C -0.220 -0.488 0.952
H 0.910 2.066 -0.814
H 0.268 0.036 -2.369
H -0.271 -1.971 -0.657
H -1.657 -0.880 -0.636
H 0.712 -0.962 1.267
H -0.990 -0.669 1.696